## Geometry of FC(F)(F)O[C@H]1OCN[C@]2(Cl)CCCCC[C@@H]12, C10H15ClF3NO2 (computed, gas phase, Å, at the energy minimum)

Rotational constants (GHz): 0.718, 0.311, 0.271

32
C10H15ClF3NO2
C -0.6874 0.1554 0.0315
H 0.2623 2.4461 0.8209
H 2.1741 2.2449 -2.4209
H -0.3224 2.3278 -1.6362
H 0.0943 1.4475 -3.0868
H 2.1805 3.1528 -0.3163
C -1.5449 -1.0515 0.4109
H -0.9388 -1.1139 3.5832
H -2.5136 -0.9731 -0.0796
H 1.6333 1.9673 1.7876
O -0.8916 -2.2497 -0.0513
F -2.3440 -2.8320 -1.6300
N 0.0381 0.1914 2.3040
H 0.2301 -0.6793 -1.7195
C -1.7059 -3.2088 -0.5114
H 3.0627 1.6727 -0.0372
H 0.7752 0.3535 2.9770
O -1.8064 -1.1350 1.7693
H 0.0097 -1.9264 2.3045
C -0.6273 -1.0693 2.5449
F -2.6503 -3.5606 0.3619
C 0.5103 0.3641 0.9704
C 0.2216 1.4519 -2.0032
H 2.1638 0.5904 -1.8642
H -1.3632 0.0006 -1.9662
C 2.0796 2.0656 -0.2947
F -0.9773 -4.2732 -0.7947
C 1.7130 1.5696 -1.6987
C -0.4066 0.1678 -1.4636
Cl 1.8503 -0.8667 0.5926
C 1.1124 1.7612 0.8492
H -1.3317 1.0088 0.2668